## Calculated bond dissociation enthalpy by substituent (gas phase, 298.15 K, from a machine-learned potential, ±0.5 kcal/mol)

substituent: molecule; product; bond dissociation enthalpy (kcal/mol)
methoxy: CC#CCC(N)(O)OC; CC#CCC(N)([O])OC + [H]; 105.8
cyclopropyl: CC#CCC(N)(O)C1CC1; CC#CCC(N)([O])C1CC1 + [H]; 106.1
cyclobutyl: CC#CCC(N)(O)C1CCC1; CC#CCC(N)([O])C1CCC1 + [H]; 106.6
fluoro: CC#CCC(N)(O)F; CC#CCC(N)([O])F + [H]; 107.2
4-chlorophenyl: CC#CCC(N)(O)c1ccc(Cl)cc1; CC#CCC(N)([O])c1ccc(Cl)cc1 + [H]; 107.2
H: CC#CCC(N)O; CC#CCC(N)[O] + [H]; 107.6